Computed bond strengths of CC1CCCN1 (isolated molecules, 298.15 K, ±0.4 kcal/mol):

bond,radicals formed,bond dissociation enthalpy (kcal/mol)
C-H,[CH2]C1CCCN1 + [H],101.8
C-H,CC1[CH]CCN1 + [H],97.7
C-H,CC1C[CH]CN1 + [H],97.4
N-H,CC1CCC[N]1 + [H],92.1
C-H,CC1CC[CH]N1 + [H],90.6
C-H,C[C]1CCCN1 + [H],90.2
C-C,[CH3] + [CH]1CCCN1,82.2